Calculated positions (bohr) and forces (hartree/bohr, ±0.00018), one bond to hydrogen stretched or pressed. Atoms in the order of the SMILES, hydrogens last

| molecule | bond | relaxed length (bohr) | length (bohr) | force on H, away from its neighbour (hartree/bohr) | energy above the relaxed shape (hartree) |
| --- | --- | --- | --- | --- | --- |
| CC(=O)C/C=C\P | C6–H14 | 2.047 | 1.802 | 0.1275 | 0.0137 |
| COc1ccc(C(C)(C)C)o1 | C10–H24 | 2.062 | 1.814 | 0.1232 | 0.0134 |
| COC[C@@H](Br)CCCc1ccccc1 | C8–H26 | 2.063 | 2.475 | -0.0749 | 0.0190 |

CC(=O)C/C=C\P:

16
positions, forces
C 1.923 -3.204 -1.358 -0.0001 0.0002 -0.0004
C 3.220 -0.773 -0.656 0.0002 0.0001 0.0001
O 5.393 -0.695 0.051 0.0001 -0.0001 0.0000
C 1.624 1.614 -0.822 0.0001 0.0005 0.0006
C 0.214 1.947 1.617 0.0007 -0.0006 -0.0030
C -2.272 1.644 1.971 0.0458 -0.0165 -0.1145
P -4.460 0.813 -0.563 0.0003 -0.0002 -0.0007
H 0.121 -3.358 -0.372 -0.0001 -0.0001 0.0002
H 1.506 -3.186 -3.377 0.0000 0.0000 0.0001
H 3.123 -4.804 -0.911 0.0001 -0.0002 0.0001
H 0.311 1.479 -2.401 -0.0002 0.0000 -0.0001
H 2.905 3.198 -1.111 0.0002 0.0000 0.0000
H 1.382 2.422 3.234 -0.0002 0.0000 0.0002
H -2.926 1.885 3.633 -0.0471 0.0168 0.1173
H -5.481 -1.371 0.591 0.0001 0.0001 0.0001
H -6.488 2.350 0.244 0.0001 0.0000 0.0001

COc1ccc(C(C)(C)C)o1:

25
positions, forces
C 2.622 -3.014 -6.960 0.0000 0.0003 -0.0001
O 1.830 -3.456 -4.437 -0.0003 0.0001 0.0006
C 1.226 -1.337 -3.207 0.0000 0.0001 -0.0005
C 1.211 1.154 -3.810 0.0002 0.0000 -0.0004
C 0.333 2.405 -1.555 0.0000 0.0000 0.0004
C -0.105 0.593 0.197 0.0006 0.0009 0.0000
C -1.027 0.594 2.866 0.0007 -0.0002 -0.0026
C -1.512 3.316 3.684 -0.0002 -0.0002 -0.0004
C 0.971 -0.597 4.588 -0.0002 0.0002 0.0004
C -3.481 -0.928 3.047 0.0375 0.0000 -0.1104
O 0.448 -1.744 -0.823 -0.0001 -0.0004 0.0003
H 3.048 -4.850 -7.758 0.0001 -0.0003 -0.0001
H 1.119 -2.107 -8.040 0.0000 0.0000 0.0000
H 4.304 -1.824 -6.990 0.0001 0.0001 -0.0001
H 1.740 1.994 -5.580 0.0000 0.0000 0.0001
H 0.071 4.404 -1.296 0.0000 -0.0001 -0.0001
H -2.945 4.202 2.498 0.0001 0.0000 0.0001
H 0.211 4.439 3.579 -0.0001 0.0000 0.0002
H -2.182 3.343 5.631 -0.0001 0.0001 0.0002
H 2.728 0.476 4.516 -0.0001 0.0000 0.0001
H 1.371 -2.533 4.016 0.0000 -0.0001 -0.0001
H 0.298 -0.619 6.537 0.0002 -0.0001 -0.0002
H -3.181 -2.874 2.450 0.0007 0.0004 -0.0021
H -4.079 -0.942 4.760 -0.0400 -0.0005 0.1165
H -4.941 -0.101 1.853 0.0009 -0.0001 -0.0019

COC[C@@H](Br)CCCc1ccccc1:

31
positions, forces
C 3.958 2.182 -2.191 0.0000 0.0002 -0.0002
O 2.448 4.387 -2.117 0.0001 -0.0004 -0.0001
C 1.905 5.209 0.356 -0.0001 0.0004 0.0002
C 0.160 3.398 1.763 0.0006 0.0002 0.0002
Br -0.518 4.941 5.060 0.0001 0.0001 -0.0003
C -2.264 2.869 0.348 -0.0002 0.0001 -0.0003
C -4.101 1.086 1.673 0.0029 0.0005 0.0034
C -2.904 -1.357 2.658 0.0363 0.0141 0.0492
C -1.342 -2.780 0.746 0.0031 0.0011 0.0041
C 1.063 -3.653 1.372 0.0013 -0.0010 -0.0005
C 2.528 -4.976 -0.369 -0.0006 0.0002 0.0003
C 1.603 -5.438 -2.782 -0.0003 0.0002 0.0002
C -0.797 -4.578 -3.432 0.0003 -0.0001 0.0002
C -2.252 -3.265 -1.683 -0.0009 0.0003 -0.0001
H 5.606 2.376 -0.956 -0.0001 0.0000 0.0000
H 4.593 1.961 -4.130 -0.0001 0.0000 0.0001
H 2.900 0.495 -1.640 0.0000 0.0000 0.0001
H 0.976 7.036 0.166 0.0000 0.0000 0.0000
H 3.651 5.466 1.439 -0.0002 -0.0001 -0.0001
H 1.143 1.655 2.231 -0.0002 0.0002 0.0000
H -3.204 4.659 -0.066 -0.0001 0.0000 0.0001
H -1.696 2.066 -1.468 0.0001 0.0000 0.0000
H -5.625 0.638 0.356 0.0001 -0.0009 -0.0001
H -4.976 2.055 3.267 -0.0001 0.0000 0.0000
H -4.409 -2.584 3.356 0.0021 0.0008 0.0033
H -1.479 -0.840 4.614 -0.0437 -0.0161 -0.0587
H 1.799 -3.294 3.250 -0.0005 0.0001 -0.0005
H 4.387 -5.637 0.163 0.0000 0.0000 -0.0001
H 2.733 -6.457 -4.142 0.0002 -0.0001 -0.0003
H -1.536 -4.930 -5.304 0.0000 0.0001 0.0001
H -4.114 -2.609 -2.217 -0.0001 0.0001 -0.0001